Calculated conformers (gas phase, atoms numbered as in the SMILES, hydrogens last, from a machine-learned potential, ±0.4 kJ/mol)

O[C@@H]([C@H]1C[C@@H](CSC2CCCC2)C1)N1CC[C@H]2COCCC[C@@H]21

| conformer | shape | energy above the lowest (kJ/mol) |
| --- | --- | --- |
| 1 | H24-O1-C2-C3 -74°; O1-C2-C3-C4 -159°; C4-C5-C6-S7 -76°; C5-C6-S7-C8 71°; C6-S7-C8-C9 177° | 0.0 |
| 2 | H24-O1-C2-C3 51°; O1-C2-C3-C4 -170°; C4-C5-C6-S7 -71°; C5-C6-S7-C8 141°; C6-S7-C8-C9 -68° | 2.3 |
| 3 | H24-O1-C2-C3 63°; O1-C2-C3-C4 -59°; C4-C5-C6-S7 169°; C5-C6-S7-C8 73°; C6-S7-C8-C9 66° | 2.4 |
| 4 | H24-O1-C2-C3 70°; O1-C2-C3-C4 -58°; C4-C5-C6-S7 -163°; C5-C6-S7-C8 -71°; C6-S7-C8-C9 -45° | 11.4 |
| 5 | H24-O1-C2-C3 -38°; O1-C2-C3-C4 85°; C4-C5-C6-S7 -67°; C5-C6-S7-C8 -112°; C6-S7-C8-C9 -69° | 12.2 |

O[C@@H]([C@H]1C[C@H](CSC2CCCC2)C1)N1CC[C@@H]2COCCC[C@H]21

| conformer | shape | energy above the lowest (kJ/mol) |
| --- | --- | --- |
| 1 | H24-O1-C2-C3 -176°; O1-C2-C3-C4 -64°; C4-C5-C6-S7 -39°; C5-C6-S7-C8 -80°; C6-S7-C8-C9 -180° | 0.0 |
| 2 | H24-O1-C2-C3 41°; O1-C2-C3-C4 -172°; C4-C5-C6-S7 -167°; C5-C6-S7-C8 -61°; C6-S7-C8-C9 -59° | 1.7 |
| 3 | H24-O1-C2-C3 -59°; O1-C2-C3-C4 -57°; C4-C5-C6-S7 -174°; C5-C6-S7-C8 166°; C6-S7-C8-C9 66° | 2.4 |
| 4 | H24-O1-C2-C3 -68°; O1-C2-C3-C4 -51°; C4-C5-C6-S7 73°; C5-C6-S7-C8 -179°; C6-S7-C8-C9 69° | 10.9 |
| 5 | H24-O1-C2-C3 -43°; O1-C2-C3-C4 -167°; C4-C5-C6-S7 -175°; C5-C6-S7-C8 178°; C6-S7-C8-C9 173° | 12.3 |

O[C@@H]([C@@H]1CC[C@]23OCC[C@@H]2CCNS[C@H]3C1)[C@H]1CCSCO1

| conformer | shape | energy above the lowest (kJ/mol) |
| --- | --- | --- |
| 1 | H23-O1-C2-C3 150°; O1-C2-C3-C4 56°; O1-C2-C17-C18 61° | 0.0 |
| 2 | H23-O1-C2-C3 -174°; O1-C2-C3-C4 -56°; O1-C2-C17-C18 -63°; hydrogen bond O1-H···O22 2.23 Å | 2.2 |
| 3 | H23-O1-C2-C3 -46°; O1-C2-C3-C4 -157°; O1-C2-C17-C18 65° | 6.0 |
| 4 | H23-O1-C2-C3 163°; O1-C2-C3-C4 178°; O1-C2-C17-C18 33° | 8.3 |
| 5 | H23-O1-C2-C3 51°; O1-C2-C3-C4 44°; O1-C2-C17-C18 163° | 8.4 |

O[C@@H]([C@@H]1CC[C@@H]2CCCC[C@H]21)[C@@]12CCC[C@@H]1CCCCO2

| conformer | shape | energy above the lowest (kJ/mol) |
| --- | --- | --- |
| 1 | H22-O1-C2-C3 -80°; O1-C2-C3-C4 53°; O1-C2-C12-C13 56°; C5 on C6 equatorial; C3 on C11 equatorial; hydrogen bond O1-H···O21 2.26 Å | 0.0 |
| 2 | H22-O1-C2-C3 -175°; O1-C2-C3-C4 35°; O1-C2-C12-C13 169°; C5 on C6 equatorial; C3 on C11 equatorial; hydrogen bond O1-H···O21 2.05 Å | 3.7 |
| 3 | H22-O1-C2-C3 62°; O1-C2-C3-C4 53°; O1-C2-C12-C13 -56°; C5 on C6 equatorial; C3 on C11 equatorial | 8.7 |
| 4 | H22-O1-C2-C3 67°; O1-C2-C3-C4 54°; O1-C2-C12-C13 -50°; C5 on C6 equatorial; C3 on C11 equatorial | 12.4 |
| 5 | H22-O1-C2-C3 151°; O1-C2-C3-C4 46°; O1-C2-C12-C13 -53°; C5 on C6 equatorial; C3 on C11 equatorial | 14.5 |

O[C@@H]([C@@H]1CC[C@H]2CCCC[C@@H]21)[C@]12CCC[C@@H]1CCCCO2

| conformer | shape | energy above the lowest (kJ/mol) |
| --- | --- | --- |
| 1 | H22-O1-C2-C3 -90°; O1-C2-C3-C4 61°; O1-C2-C12-C13 -162°; C5 on C6 equatorial; C3 on C11 equatorial; hydrogen bond O1-H···O21 1.97 Å | 0.0 |
| 2 | H22-O1-C2-C3 -163°; O1-C2-C3-C4 51°; O1-C2-C12-C13 -63°; C5 on C6 equatorial; C3 on C11 equatorial; hydrogen bond O1-H···O21 2.10 Å | 3.6 |
| 3 | H22-O1-C2-C3 -160°; O1-C2-C3-C4 46°; O1-C2-C12-C13 -67°; C5 on C6 equatorial; C3 on C11 equatorial; hydrogen bond O1-H···O21 2.07 Å | 4.0 |
| 4 | H22-O1-C2-C3 -176°; O1-C2-C3-C4 53°; O1-C2-C12-C13 -61°; C5 on C6 equatorial; C3 on C11 equatorial; hydrogen bond O1-H···O21 2.06 Å | 5.6 |

O[C@@H]([C@@H]1CC[C@H]2CCCC[C@@H]21)[C@]12CCC[C@H]1CCCCO2

| conformer | shape | energy above the lowest (kJ/mol) |
| --- | --- | --- |
| 1 | H22-O1-C2-C3 -42°; O1-C2-C3-C4 52°; O1-C2-C12-C13 156°; C5 on C6 equatorial; C3 on C11 equatorial | 0.0 |
| 2 | H22-O1-C2-C3 -153°; O1-C2-C3-C4 47°; O1-C2-C12-C13 -74°; C5 on C6 equatorial; C3 on C11 equatorial; hydrogen bond O1-H···O21 2.01 Å | 0.5 |
| 3 | H22-O1-C2-C3 -161°; O1-C2-C3-C4 51°; O1-C2-C12-C13 -67°; C5 on C6 equatorial; C3 on C11 equatorial; hydrogen bond O1-H···O21 2.06 Å | 1.3 |
| 4 | H22-O1-C2-C3 -168°; O1-C2-C3-C4 51°; O1-C2-C12-C13 -59°; hydrogen bond O1-H···O21 2.13 Å | 17.2 |